Electron affinities of radicals (calculated, isolated molecules, 298.15 K, ±2 kJ/mol):

radical: anion; electron affinity (kJ/mol)
- FC(F)(F)c1cnc([S])nc1: FC(F)(F)c1cnc([S-])nc1; 311